Bonds broken and formed, calculated (gas phase, 298.15 K, bond dissociation enthalpies in kJ/mol, from a machine-learned potential, ±2 kJ/mol):

CCCC#CCNC(C)=O + hydrogen bromide, Br -> CC(=O)NCBr + C#CCCC: ΔH 23.3 kJ/mol
  broken: C-C in CCCC#CCNC(C)=O 485.5, Br-H in hydrogen bromide, Br 364.7
  formed: C-Br in CC(=O)NCBr 269.9, C-H in C#CCCC 557.0